Heats of reaction (computed, gas phase, 298.15 K, ±0.5 to 1.1 kcal/mol)

reaction                                                                                             type                                              reaction enthalpy (kcal/mol)
CC(=O)Nc1cccc(C(=O)NCC(C)(C)C)c1 + O[N+](=O)[O-] = CC(=O)Nc1cc(C(=O)NCC(C)(C)C)ccc1[N+](=O)[O-] + O  nitration of the aromatic ring with nitric acid   -30.2
CC(=O)Nc1cccc(C(=O)NCC(C)(C)C)c1 + ClCl = CC(C)(C)CNC(=O)c1cccc(NC(=O)CCl)c1 + Cl                    chlorination of a saturated carbon                -26.5
CC(=O)Nc1cccc(C(=O)NCC(C)(C)C)c1 + ClCl = CC(=O)Nc1cc(C(=O)NCC(C)(C)C)ccc1Cl + Cl                    chlorination of the aromatic ring                 -30.2
CC(=O)Nc1cccc(C(=O)NCC(C)(C)C)c1 + O[N+](=O)[O-] = CC(=O)Nc1cccc(C(=O)NCC(C)(C)C)c1[N+](=O)[O-] + O  nitration of the aromatic ring with nitric acid   -25.3
CC(=O)Nc1cccc(C(=O)NCC(C)(C)C)c1 + ClCl = CC(=O)Nc1cc(Cl)cc(C(=O)NCC(C)(C)C)c1 + Cl                  chlorination of the aromatic ring                 -28.8
CC(=O)Nc1cccc(C(=O)NCC(C)(C)C)c1 + O = CC(=O)O + CC(C)(C)CNC(=O)c1cccc(N)c1                          hydrolysis of the C(=O)-N bond                    1.7
CC(=O)Nc1cccc(C(=O)NCC(C)(C)C)c1 + ClCl = CC(=O)Nc1cccc(C(=O)NCC(C)(C)CCl)c1 + Cl                    chlorination of a saturated carbon                -29.4
CC(=O)Nc1cccc(C(=O)NCC(C)(C)C)c1 + O = CC(=O)Nc1cccc(C(=O)O)c1 + CC(C)(C)CN                          hydrolysis of the C(=O)-N bond                    7.2
C=CCC1C2CC12 + [H][H] = CCCC1C2CC12                                                                  hydrogenation of the C=C bond                     -30.2
C=CCC1C2CC12 + Cl = CC(Cl)CC1C2CC12                                                                  addition of hydrogen chloride to the C=C bond     -17.8
C=CCC1C2CC12 + ClCl = C=CC(Cl)C1C2CC21 + Cl                                                          chlorination of a saturated carbon                -29.7
C=CCC1C2CC12 + O = OCCCC1C2CC12                                                                      addition of water to the C=C bond                 -8.4
C=CCC1C2CC12 + C = C=CC + CC1C2CC12                                                                  exchange of groups with methane                   2.3
C=CCC1C2CC12 + [H][H] = C=CCC1CC1C                                                                   opening of the three-membered ring with hydrogen  -47.6
C=CCC1C2CC12 + [H][H] = C=CCCC1CC1                                                                   opening of the three-membered ring with hydrogen  -45.7
CP(C)CC(=O)C1CCCC1 + CO = COC(O)(CP(C)C)C1CCCC1                                                      addition of methanol to the carbonyl group        -8.5
CP(C)CC(=O)C1CCCC1 + ClCl = CP(C)CC(=O)C1CCCC1Cl + Cl                                                chlorination of a saturated carbon                -31.5
CP(C)CC(=O)C1CCCC1 + C = CC(=O)C1CCCC1 + CP(C)C                                                      exchange of groups with methane                   3.0
CP(C)CC(=O)C1CCCC1 + O = CP(C)CC(O)(O)C1CCCC1                                                        hydration of the carbonyl group                   -5.4
CP(C)CC(=O)C1CCCC1 + C = CC1CCCC1 + CP(C)CC=O                                                        exchange of groups with methane                   10.6
CP(C)CC(=O)C1CCCC1 + NO = CP(C)CC(=NO)C1CCCC1 + O                                                    oxime formation                                   -9.6
CP(C)CC(=O)C1CCCC1 + ClCl = CP(C)C(Cl)C(=O)C1CCCC1 + Cl                                              chlorination of a saturated carbon                -26.5
CP(C)CC(=O)C1CCCC1 + [H][H] = CP(C)CC(O)C1CCCC1                                                      hydrogenation of the C=O bond                     -13.1